**Computed conformers (gas phase, atoms numbered as in the SMILES, hydrogens last, machine-learned potential, ±0.1 kcal/mol)**

**C#CC/C=N/C(=O)CS(C)(=O)=O**

conformer: shape, ΔE (kcal/mol)
- 1: C2-C3-C4-N5 130°; C4-N5-C6-O7 71°; N5-C6-C8-S9 101°; C6-C8-S9-C10 71°, 0.00
- 2: C2-C3-C4-N5 128°; C4-N5-C6-O7 -77°; N5-C6-C8-S9 -105°; C6-C8-S9-C10 -73°, 0.25
- 3: C2-C3-C4-N5 113°; C4-N5-C6-O7 -65°; N5-C6-C8-S9 -63°; C6-C8-S9-C10 87°, 1.78

**C#CC/C=N\C(=O)CS(C)(=O)=O**

- 1: C2-C3-C4-N5 143°; C4-N5-C6-O7 -70°; N5-C6-C8-S9 -108°; C6-C8-S9-C10 -71°, 0.00
- 2: C2-C3-C4-N5 -141°; C4-N5-C6-O7 69°; N5-C6-C8-S9 106°; C6-C8-S9-C10 70°, 0.00
- 3: C2-C3-C4-N5 -157°; C4-N5-C6-O7 -66°; N5-C6-C8-S9 -116°; C6-C8-S9-C10 -71°, 0.28
- 4: C2-C3-C4-N5 -162°; C4-N5-C6-O7 -68°; N5-C6-C8-S9 -119°; C6-C8-S9-C10 -70°, 0.28
- 5: C2-C3-C4-N5 -145°; C4-N5-C6-O7 66°; N5-C6-C8-S9 51°; C6-C8-S9-C10 -84°, 1.64

**C#CC/C=N\C(=O)Cc1ccc(C(F)(F)F)cc1**

- 1: C2-C3-C4-N5 124°; C4-N5-C6-O7 73°; N5-C6-C8-C9 68°; C6-C8-C9-C10 80°; C11-C12-C13-F14 -3°, 0.00
- 2: C2-C3-C4-N5 124°; C4-N5-C6-O7 73°; N5-C6-C8-C9 69°; C6-C8-C9-C10 79°; C11-C12-C13-F14 130°, 0.00
- 3: C2-C3-C4-N5 124°; C4-N5-C6-O7 73°; N5-C6-C8-C9 67°; C6-C8-C9-C10 80°; C11-C12-C13-F14 35°, 0.06
- 4: C2-C3-C4-N5 124°; C4-N5-C6-O7 73°; N5-C6-C8-C9 67°; C6-C8-C9-C10 80°; C11-C12-C13-F14 -174°, 0.17

**C#CC/C=N/C(C)=O**

- 1: C2-C3-C4-N5 128°; C4-N5-C6-C7 132°, 0.00
- 2: C2-C3-C4-N5 0°; C4-N5-C6-C7 -180°, 2.38

**C#CC/C=N\C(C)=O**

- 1: C2-C3-C4-N5 134°; C4-N5-C6-C7 -115°, 0.00
- 2: C2-C3-C4-N5 -139°; C4-N5-C6-C7 115°, 0.01
- 3: C2-C3-C4-N5 129°; C4-N5-C6-C7 -110°, 0.02

**C#CCCC(=O)/N=C/C(=O)O**

- 1: C2-C3-C4-C5 56°; C3-C4-C5-O6 -140°; C4-C5-N7-C8 -121°; N7-C8-C9-O10 -179°; C8-C9-O11-H18 1°; hydrogen bond O11-H···N7 2.08 Å, 0.00
- 2: C2-C3-C4-C5 179°; C3-C4-C5-O6 5°; C4-C5-N7-C8 130°; N7-C8-C9-O10 180°; C8-C9-O11-H18 0°; hydrogen bond O11-H···N7 2.08 Å, 0.11
- 3: C2-C3-C4-C5 63°; C3-C4-C5-O6 54°; C4-C5-N7-C8 113°; N7-C8-C9-O10 179°; C8-C9-O11-H18 0°; hydrogen bond O11-H···N7 2.09 Å, 0.23
- 4: C2-C3-C4-C5 179°; C3-C4-C5-O6 90°; C4-C5-N7-C8 -133°; N7-C8-C9-O10 -180°; C8-C9-O11-H18 0°; hydrogen bond O11-H···N7 2.09 Å, 1.61